Bonds broken and formed (calculated, gas phase, 298.15 K, bond dissociation enthalpies in kcal/mol, ±0.6 kcal/mol)

O=C(O)N([SiH3])c1ccc(C(F)(F)F)cc1 + CCl -> COC(=O)N([SiH3])c1ccc(C(F)(F)F)cc1 + Cl; broken O-H in O=C(O)N([SiH3])c1ccc(C(F)(F)F)cc1 109.5, C-Cl in CCl 83.6; formed O-C in COC(=O)N([SiH3])c1ccc(C(F)(F)F)cc1 87.5, H-Cl in Cl 103.0; ΔH 193.1 - 190.5 = 2.6 kcal/mol